## Effects of one substituent (calculated, gas phase, 298.15 K, ±0.5 kcal/mol)

### Bond dissociation enthalpy

substituent,molecule,product,bond dissociation enthalpy (kcal/mol)
carboxy,CC(CC(=O)O)N(C)C,[CH3] + CN(C)[CH]CC(=O)O,82.8
aminomethyl,CC(CCN)N(C)C,[CH3] + CN(C)[CH]CCN,81.1
methylsulfonyl,CC(CS(C)(=O)=O)N(C)C,[CH3] + CN(C)[CH]CS(C)(=O)=O,79.6
isopropyl,CC(C)CC(C)N(C)C,CC(C)C[CH]N(C)C + [CH3],80.5
ethynyl,C#CCC(C)N(C)C,C#CC[CH]N(C)C + [CH3],81.6
dimethylamino,CC(CN(C)C)N(C)C,[CH3] + CN(C)[CH]CN(C)C,78.6
methylthio,CSCC(C)N(C)C,CSC[CH]N(C)C + [CH3],78.1
acetamido,CC(=O)NCC(C)N(C)C,CC(=O)NC[CH]N(C)C + [CH3],82.5

substituent,molecule,product,bond dissociation enthalpy (kcal/mol)
methoxycarbonyl,COC(=O)c1cccc(NC(=O)CN(C)C)c1,COC(=O)c1[c]ccc(NC(=O)CN(C)C)c1 + [H],115.4
ethynyl,C#Cc1cccc(NC(=O)CN(C)C)c1,C#Cc1[c]ccc(NC(=O)CN(C)C)c1 + [H],114.6
acetoxy,CC(=O)Oc1cccc(NC(=O)CN(C)C)c1,CC(=O)Oc1[c]ccc(NC(=O)CN(C)C)c1 + [H],114.3
bromo,CN(C)CC(=O)Nc1cccc(Br)c1,CN(C)CC(=O)Nc1cc[c]c(Br)c1 + [H],114.7
cyano,CN(C)CC(=O)Nc1cccc(C#N)c1,CN(C)CC(=O)Nc1cc[c]c(C#N)c1 + [H],115.2
acetamido,CC(=O)Nc1cccc(NC(=O)CN(C)C)c1,CC(=O)Nc1[c]ccc(NC(=O)CN(C)C)c1 + [H],113.9
formyl,CN(C)CC(=O)Nc1cccc(C=O)c1,CN(C)CC(=O)Nc1cc[c]c(C=O)c1 + [H],114.1
dimethylamino,CN(C)CC(=O)Nc1cccc(N(C)C)c1,CN(C)CC(=O)Nc1cc[c]c(N(C)C)c1 + [H],111.9

### Proton affinity

substituent,molecule,product,proton affinity (kcal/mol)
isopropyl,CC(C)c1coc(C2CC2)n1,CC(C)c1coc(C2CC2)[nH+]1,225.5
ethyl,CCc1coc(C2CC2)n1,CCc1coc(C2CC2)[nH+]1,224.9
formyl,O=Cc1coc(C2CC2)n1,O=Cc1coc(C2CC2)[nH+]1,216.3
mercapto,Sc1coc(C2CC2)n1,Sc1coc(C2CC2)[nH+]1,217.9
tert-butyl,CC(C)(C)c1coc(C2CC2)n1,CC(C)(C)c1coc(C2CC2)[nH+]1,226.1
phenyl,c1ccc(-c2coc(C3CC3)n2)cc1,c1ccc(-c2coc(C3CC3)[nH+]2)cc1,223.6
chloro,Clc1coc(C2CC2)n1,Clc1coc(C2CC2)[nH+]1,214.5
cyclopropyl,c1oc(C2CC2)nc1C1CC1,c1oc(C2CC2)[nH+]c1C1CC1,226.1